Enthalpies of isomers, calculated (isolated molecules, 298.15 K)

**C10H13NO3S (±0.7 kcal/mol)**

isomer	ΔH relative to the lowest isomer listed (kcal/mol)
Cc1cccc(C(=O)NCS(C)(=O)=O)c1	0.0
CC(=O)CNc1cccc(S(C)(=O)=O)c1	15.9

**C7H12O2S (±0.2 kcal/mol)**

isomer	ΔH relative to the lowest isomer listed (kcal/mol)
CC(=O)C[C@@H]1C[C@@H]1[S@](C)=O	1.0
CC(=O)C[C@@H]1C[C@H]1[S@](C)=O	0.0
CC(=O)C[C@@H]1C[C@H]1[S@@](C)=O	0.7
CC(=O)C[C@@H]1C[C@@H]1[S@@](C)=O	0.9